Geometry, computed (isolated molecules, Å, at the energy minimum):

25
C9H14OS
H -1.54 -2.46 -2.49
H -2.23 -0.13 -3.17
H -0.86 -1.12 1.41
H 0.21 2.87 1.50
C -1.25 -0.64 -1.23
C -0.19 -0.06 -0.33
H 1.41 2.08 0.48
C -0.86 -1.65 -2.28
H 0.19 -1.90 -2.36
H 0.37 -1.99 0.50
C -1.27 -0.25 -2.68
O 0.93 1.34 3.36
H 0.73 0.03 -0.92
H 3.46 -0.13 2.07
S 2.77 -0.57 1.02
H -0.78 1.98 -0.67
H -0.50 0.41 -3.03
H 1.15 -1.05 2.73
H -2.21 -0.79 -0.76
C 1.13 -0.46 1.82
H -1.51 1.24 0.74
C 0.07 -1.00 0.85
C -0.58 1.32 0.18
C 0.86 0.99 2.20
C 0.51 1.92 1.07

Structure: O=C1CC[C@H](C2CC2)C[C@H]1S

25
C9H14OS
C -0.19 0.34 0.23
C -1.56 2.41 0.97
O 0.76 -3.34 -1.20
H -0.33 -2.19 1.41
H -2.43 2.98 0.67
C -0.21 2.92 0.55
H 2.70 -2.72 -1.86
H -1.65 1.94 1.94
H 0.75 0.08 -1.70
H -2.07 -0.60 0.69
H 1.98 -1.29 0.73
C -0.61 -2.15 0.35
H -1.14 1.80 -1.11
C -0.78 1.69 -0.09
C 1.68 -1.29 -0.33
H 0.61 2.78 1.25
C -1.21 -0.78 0.05
H 1.78 0.86 -0.51
C 0.63 -2.38 -0.47
H -0.16 3.83 -0.02
S 3.16 -1.58 -1.32
C 1.04 0.07 -0.64
H 0.13 0.35 1.28
H -1.31 -2.96 0.15
H -1.58 -0.76 -0.98

Structure: O=C1CC[C@H](C2CC2)C[C@@H]1S

26
C9H13NO3
H 0.18 -2.96 -1.46
H 3.05 0.62 1.02
O -1.23 2.32 3.36
H -1.85 0.48 0.25
N -1.04 2.30 2.15
H -0.50 0.32 2.33
C 0.01 -0.46 -0.31
O 1.63 2.48 1.98
H -2.11 -2.13 -0.88
H 1.66 0.70 -1.04
C -0.31 1.11 1.61
H -0.67 1.58 -0.44
H -0.13 -1.31 0.36
H 1.93 -0.55 1.73
C -0.79 0.73 0.22
H -2.36 -1.61 -2.61
O -1.36 3.17 1.37
C 1.50 -0.12 -0.34
C 2.02 0.30 1.04
C 1.18 1.42 1.60
H 2.07 -0.97 -0.71
C -1.66 -1.77 -1.80
H -0.39 -0.09 -2.43
C -0.29 -2.27 -2.15
H -0.06 -2.44 -3.19
C -0.48 -0.86 -1.68

Structure: O=C1CC[C@H](C2CC2)C[C@@H]1[N+](=O)[O-]

34
C15H18O
C 0.41 0.25 1.78
C -1.26 -0.84 0.15
C 0.01 -2.42 -2.51
C -1.03 0.12 1.32
C -1.57 1.50 0.94
H -0.36 -3.39 -2.80
C 0.74 1.25 2.70
C -1.09 2.05 -0.38
H -2.02 -1.56 -2.45
H 0.88 -2.43 -1.87
H 0.35 -0.17 -1.11
H -1.58 3.00 -0.55
H 3.48 -1.17 1.51
H -0.98 1.42 -2.45
C -0.73 -0.31 -1.19
H -2.44 0.91 -1.62
C -0.98 -1.31 -2.29
H 4.04 0.62 3.13
H 0.69 -0.57 -3.53
C 2.72 -0.48 1.85
H -0.83 -1.82 0.37
O -2.33 2.11 1.66
C -0.11 -1.30 -3.51
H 2.26 2.17 3.89
C 3.03 0.52 2.75
H -1.63 -0.20 2.17
C 2.03 1.39 3.18
C 1.42 -0.62 1.36
H -0.04 1.93 3.04
C -1.36 1.04 -1.50
H -0.01 2.22 -0.30
H -0.55 -1.52 -4.47
H -2.34 -1.00 0.05
H 1.20 -1.41 0.66

Structure: O=C1CC[C@H](C2CC2)C[C@H]1c1ccccc1

21
C7H12O2
H -0.67 -0.62 2.35
C 0.02 -1.31 -0.24
H 1.30 -1.91 -1.90
O -2.11 0.82 1.97
H -2.09 -1.19 1.44
C 0.33 1.08 0.44
H 0.75 -1.64 0.50
H -2.56 0.65 2.79
O 2.82 0.08 -1.81
C -1.40 -0.34 1.58
H -0.17 1.97 0.81
C 1.04 1.38 -0.88
C -0.68 -0.05 0.28
H -0.70 -2.12 -0.36
C 0.73 -1.05 -1.57
C 1.66 0.14 -1.46
H -0.02 -0.81 -2.33
H 1.82 2.13 -0.76
H 0.31 1.76 -1.60
H 1.07 0.78 1.19
H -1.44 0.26 -0.45

Structure: O=C1CCC(CO)CC1

21
C7H11BrO2
O 0.62 -3.23 0.12
Br -2.30 -1.67 -1.36
C 0.24 -2.15 -0.26
C 1.16 0.17 -0.50
H 1.70 0.83 -1.17
C -0.23 0.74 -0.21
H -1.15 2.55 0.51
H 2.04 -1.68 -1.27
H -0.78 0.82 -1.15
H 0.61 2.97 1.97
C -0.99 -0.19 0.73
C -1.10 -1.60 0.19
C -0.14 2.14 0.37
H 1.73 0.12 0.43
O 0.55 2.08 1.61
H -1.99 0.20 0.94
C 1.07 -1.23 -1.13
H 0.57 -1.16 -2.10
H 0.39 2.79 -0.33
H -0.46 -0.24 1.68
H -1.54 -2.29 0.91

Structure: O=C1CC[C@H](CO)C[C@H]1Br